**Electron affinities of radicals (calculated, gas phase, 298.15 K, ±3 kJ/mol)**

| radical | anion | electron affinity (kJ/mol) |
| --- | --- | --- |
| CCCOC(=O)[C](O)Cc1ccccc1 | CCCOC(=O)[C-](O)Cc1ccccc1 | 128 |
| CCCOC(=O)C([O])Cc1ccccc1 | CCCOC(=O)C([O-])Cc1ccccc1 | 244 |
| COCCC([O])Cc1ccccc1 | COCCC([O-])Cc1ccccc1 | 224 |